Enthalpies of isomers, computed (isolated molecules, 298.15 K)

**C16H17NO (±0.8 kcal/mol)**

| isomer | relative enthalpy (kcal/mol) |
| --- | --- |
| COc1ccc(CC(=N)c2ccc(C)cc2)cc1 | 0.0 |
| O/N=C(\CCc1ccccc1)Cc1ccccc1 | 18.3 |
| C=C[C@H](OC/C=C/c1ccc(C#N)cc1)C(=C)C | 40.4 |
| C=C(CO/C=C\c1ccc(C#N)cc1)C1CCC1 | 43.0 |
| C=CC[C@H](C=C)OC/C=C/c1ccc(C#N)cc1 | 43.3 |
| C=C(CO/C=C\C1CCC1)c1ccc(C#N)cc1 | 45.4 |
| C=CC/C=C/CO[C@H](C=C)c1ccc(C#N)cc1 | 46.1 |
| C=C[C@H](C[C@@H](C=C)[C@@H]1CO1)c1ccc(C#N)cc1 | 48.4 |

**C10H8N2O5 (±0.3 kcal/mol)**

| isomer | relative enthalpy (kcal/mol) |
| --- | --- |
| O=CCC(=O)O/N=C/c1ccc([N+](=O)[O-])cc1 | 0.0 |
| O=CCC(=O)O/N=C\c1ccc([N+](=O)[O-])cc1 | 2.4 |

**C10H14F5N3S (±0.3 kcal/mol)**

| isomer | relative enthalpy (kcal/mol) |
| --- | --- |
| FC(F)[C@H]1C[C@]1(/N=N/[C@@H]1CNCCSC1)C(F)(F)F | 0.0 |
| FC(F)[C@H]1C[C@]1(/N=N/[C@H]1CNCCSC1)C(F)(F)F | 0.6 |

**C13H18N4 (±0.3 kcal/mol)**

| isomer | relative enthalpy (kcal/mol) |
| --- | --- |
| c1ccc(/N=N/[C@H]2CNC[C@H]3CNC[C@H]32)cc1 | 0.0 |
| c1ccc(/N=N/[C@H]2CNC[C@@H]3CNC[C@@H]32)cc1 | 2.0 |